Computed bonds broken and formed (isolated molecules, 298.15 K, bond dissociation enthalpies in kJ/mol, from a machine-learned potential, ±2 kJ/mol)

[N-]=[N+]=NCCc1ccc(F)cc1 + water (O) → Oc1ccc(F)cc1 + CCN=[N+]=[N-]
Broken: C-C in [N-]=[N+]=NCCc1ccc(F)cc1 439.0, O-H in water (O) 496.4
Formed: C-O in Oc1ccc(F)cc1 464.7, C-H in CCN=[N+]=[N-] 429.9
ΔH = 935.4 - 894.6 = 40.8 kJ/mol